Bond lengths and angles (computed, isolated molecules, atoms numbered as in the SMILES, hydrogens last)

CO/C=C/C=C/C=C\Cl

{"bond": "C1-O2", "length_angstrom": 1.417}
{"bond": "O2-C3", "length_angstrom": 1.347}
{"bond": "C3=C4", "length_angstrom": 1.344}
{"bond": "C4-C5", "length_angstrom": 1.444}
{"bond": "C5=C6", "length_angstrom": 1.348}
{"bond": "C6-C7", "length_angstrom": 1.443}
{"bond": "C7=C8", "length_angstrom": 1.339}
{"bond": "C8-Cl9", "length_angstrom": 1.727}
{"bond": "C1-H10", "length_angstrom": 1.084}
{"bond": "C1-H11", "length_angstrom": 1.091}
{"bond": "C1-H12", "length_angstrom": 1.091}
{"bond": "C3-H13", "length_angstrom": 1.082}
{"bond": "C4-H14", "length_angstrom": 1.081}
{"bond": "C5-H15", "length_angstrom": 1.086}
{"bond": "C6-H16", "length_angstrom": 1.083}
{"bond": "C7-H17", "length_angstrom": 1.084}
{"bond": "C8-H18", "length_angstrom": 1.077}

{"angle": "C1-O2-C3", "value_degrees": 115.9}
{"angle": "O2-C3-C4", "value_degrees": 127.7}
{"angle": "C3-C4-C5", "value_degrees": 121.1}
{"angle": "C4-C5-C6", "value_degrees": 124.0}
{"angle": "C5-C6-C7", "value_degrees": 122.8}
{"angle": "C6-C7-C8", "value_degrees": 126.3}
{"angle": "C7-C8-Cl9", "value_degrees": 123.3}

CO/C=C/C=C\C=C/Cl

{"bond": "C1-O2", "length_angstrom": 1.416}
{"bond": "O2-C3", "length_angstrom": 1.346}
{"bond": "C3=C4", "length_angstrom": 1.345}
{"bond": "C4-C5", "length_angstrom": 1.447}
{"bond": "C5=C6", "length_angstrom": 1.351}
{"bond": "C6-C7", "length_angstrom": 1.445}
{"bond": "C7=C8", "length_angstrom": 1.339}
{"bond": "C8-Cl9", "length_angstrom": 1.726}
{"bond": "C1-H10", "length_angstrom": 1.084}
{"bond": "C1-H11", "length_angstrom": 1.091}
{"bond": "C1-H12", "length_angstrom": 1.091}
{"bond": "C3-H13", "length_angstrom": 1.082}
{"bond": "C4-H14", "length_angstrom": 1.080}
{"bond": "C5-H15", "length_angstrom": 1.084}
{"bond": "C6-H16", "length_angstrom": 1.081}
{"bond": "C7-H17", "length_angstrom": 1.082}
{"bond": "C8-H18", "length_angstrom": 1.077}

{"angle": "C1-O2-C3", "value_degrees": 116.0}
{"angle": "O2-C3-C4", "value_degrees": 127.8}
{"angle": "C3-C4-C5", "value_degrees": 120.1}
{"angle": "C4-C5-C6", "value_degrees": 126.8}
{"angle": "C5-C6-C7", "value_degrees": 125.1}
{"angle": "C6-C7-C8", "value_degrees": 125.8}
{"angle": "C7-C8-Cl9", "value_degrees": 123.6}

CO/C=C/C=C\C=C/OC(F)(F)F

{"bond": "C1-O2", "length_angstrom": 1.416}
{"bond": "O2-C3", "length_angstrom": 1.346}
{"bond": "C3=C4", "length_angstrom": 1.344}
{"bond": "C4-C5", "length_angstrom": 1.447}
{"bond": "C5=C6", "length_angstrom": 1.350}
{"bond": "C6-C7", "length_angstrom": 1.447}
{"bond": "C7=C8", "length_angstrom": 1.334}
{"bond": "C8-O9", "length_angstrom": 1.389}
{"bond": "O9-C10", "length_angstrom": 1.345}
{"bond": "C10-F11", "length_angstrom": 1.318}
{"bond": "C10-F12", "length_angstrom": 1.335}
{"bond": "C10-F13", "length_angstrom": 1.335}
{"bond": "C1-H14", "length_angstrom": 1.084}
{"bond": "C1-H15", "length_angstrom": 1.091}
{"bond": "C1-H16", "length_angstrom": 1.091}
{"bond": "C3-H17", "length_angstrom": 1.082}
{"bond": "C4-H18", "length_angstrom": 1.080}
{"bond": "C5-H19", "length_angstrom": 1.084}
{"bond": "C6-H20", "length_angstrom": 1.081}
{"bond": "C7-H21", "length_angstrom": 1.080}
{"bond": "C8-H22", "length_angstrom": 1.078}

{"angle": "C1-O2-C3", "value_degrees": 116.0}
{"angle": "O2-C3-C4", "value_degrees": 127.7}
{"angle": "C3-C4-C5", "value_degrees": 120.4}
{"angle": "C4-C5-C6", "value_degrees": 126.4}
{"angle": "C5-C6-C7", "value_degrees": 124.9}
{"angle": "C6-C7-C8", "value_degrees": 124.7}
{"angle": "C7-C8-O9", "value_degrees": 119.9}
{"angle": "C8-O9-C10", "value_degrees": 115.6}
{"angle": "O9-C10-F11", "value_degrees": 108.1}
{"angle": "O9-C10-F12", "value_degrees": 112.3}
{"angle": "O9-C10-F13", "value_degrees": 112.3}
{"angle": "F11-C10-F12", "value_degrees": 108.7}
{"angle": "F11-C10-F13", "value_degrees": 108.7}
{"angle": "F12-C10-F13", "value_degrees": 106.8}

CO/C=C/C=C\C=C\OC(F)(F)F

{"bond": "C1-O2", "length_angstrom": 1.417}
{"bond": "O2-C3", "length_angstrom": 1.347}
{"bond": "C3=C4", "length_angstrom": 1.344}
{"bond": "C4-C5", "length_angstrom": 1.448}
{"bond": "C5=C6", "length_angstrom": 1.349}
{"bond": "C6-C7", "length_angstrom": 1.448}
{"bond": "C7=C8", "length_angstrom": 1.333}
{"bond": "C8-O9", "length_angstrom": 1.388}
{"bond": "O9-C10", "length_angstrom": 1.345}
{"bond": "C10-F11", "length_angstrom": 1.317}
{"bond": "C10-F12", "length_angstrom": 1.335}
{"bond": "C10-F13", "length_angstrom": 1.335}
{"bond": "C1-H14", "length_angstrom": 1.084}
{"bond": "C1-H15", "length_angstrom": 1.091}
{"bond": "C1-H16", "length_angstrom": 1.091}
{"bond": "C3-H17", "length_angstrom": 1.082}
{"bond": "C4-H18", "length_angstrom": 1.080}
{"bond": "C5-H19", "length_angstrom": 1.084}
{"bond": "C6-H20", "length_angstrom": 1.083}
{"bond": "C7-H21", "length_angstrom": 1.082}
{"bond": "C8-H22", "length_angstrom": 1.080}

{"angle": "C1-O2-C3", "value_degrees": 116.0}
{"angle": "O2-C3-C4", "value_degrees": 127.8}
{"angle": "C3-C4-C5", "value_degrees": 120.2}
{"angle": "C4-C5-C6", "value_degrees": 126.5}
{"angle": "C5-C6-C7", "value_degrees": 125.4}
{"angle": "C6-C7-C8", "value_degrees": 121.9}
{"angle": "C7-C8-O9", "value_degrees": 119.3}
{"angle": "C8-O9-C10", "value_degrees": 115.6}
{"angle": "O9-C10-F11", "value_degrees": 108.0}
{"angle": "O9-C10-F12", "value_degrees": 112.3}
{"angle": "O9-C10-F13", "value_degrees": 112.3}
{"angle": "F11-C10-F12", "value_degrees": 108.7}
{"angle": "F11-C10-F13", "value_degrees": 108.7}
{"angle": "F12-C10-F13", "value_degrees": 106.8}

CO/C=C/C=C/C=C/P(C)C

{"bond": "C1-O2", "length_angstrom": 1.416}
{"bond": "O2-C3", "length_angstrom": 1.347}
{"bond": "C3=C4", "length_angstrom": 1.344}
{"bond": "C4-C5", "length_angstrom": 1.445}
{"bond": "C5=C6", "length_angstrom": 1.348}
{"bond": "C6-C7", "length_angstrom": 1.446}
{"bond": "C7=C8", "length_angstrom": 1.345}
{"bond": "C8-P9", "length_angstrom": 1.809}
{"bond": "P9-C10", "length_angstrom": 1.840}
{"bond": "P9-C11", "length_angstrom": 1.840}
{"bond": "C1-H12", "length_angstrom": 1.084}
{"bond": "C1-H13", "length_angstrom": 1.091}
{"bond": "C1-H14", "length_angstrom": 1.091}
{"bond": "C3-H15", "length_angstrom": 1.082}
{"bond": "C4-H16", "length_angstrom": 1.081}
{"bond": "C5-H17", "length_angstrom": 1.086}
{"bond": "C6-H18", "length_angstrom": 1.085}
{"bond": "C7-H19", "length_angstrom": 1.086}
{"bond": "C8-H20", "length_angstrom": 1.090}
{"bond": "C10-H21", "length_angstrom": 1.091}
{"bond": "C10-H22", "length_angstrom": 1.089}
{"bond": "C10-H23", "length_angstrom": 1.090}
{"bond": "C11-H24", "length_angstrom": 1.089}
{"bond": "C11-H25", "length_angstrom": 1.090}
{"bond": "C11-H26", "length_angstrom": 1.091}

{"angle": "C1-O2-C3", "value_degrees": 116.0}
{"angle": "O2-C3-C4", "value_degrees": 127.8}
{"angle": "C3-C4-C5", "value_degrees": 120.9}
{"angle": "C4-C5-C6", "value_degrees": 124.4}
{"angle": "C5-C6-C7", "value_degrees": 123.1}
{"angle": "C6-C7-C8", "value_degrees": 124.5}
{"angle": "C7-C8-P9", "value_degrees": 122.1}
{"angle": "C8-P9-C10", "value_degrees": 99.4}
{"angle": "C8-P9-C11", "value_degrees": 99.2}
{"angle": "C10-P9-C11", "value_degrees": 98.2}